Binding of pairs of molecules, computed (gas phase, best geometry found, against the relaxed molecules far apart, ±0.1 kcal/mol):

pair	energy gained on contact (kcal/mol)
fluorobenzene (Fc1ccccc1) with dimethyl sulfoxide (CS(C)=O)	4.5